Computed geometry and vibrations (isolated molecules, Å, at the energy minimum):

CO/C=C\C(=O)OCCCO, C7H12O4

23
CO/C=C\C(=O)OCCCO
H 1.0180 -2.5354 0.4051
H 0.4353 0.3564 -1.5502
H 2.5980 -0.6219 -1.3490
H -3.5665 1.0849 1.1865
O -0.6753 -1.3834 -1.4907
O 2.4982 0.7706 1.0641
C 1.3131 0.5598 1.1672
H 2.0098 -2.2455 -1.7080
H -1.5796 2.4346 1.6215
O 0.7378 -0.6229 0.9019
H 0.5981 -0.7309 -2.9225
C 0.5151 -0.6956 -1.8377
C 0.3369 1.5741 1.5916
H -0.9177 -1.0634 -0.6156
C -2.9707 0.9804 0.2798
C 1.5725 -1.6123 0.2706
C 1.7623 -1.3079 -1.2080
H 0.7454 2.4242 2.1136
O -1.6229 0.6468 0.6033
H 2.5241 -1.6712 0.7933
C -0.9718 1.5946 1.3017
H -3.3519 0.1611 -0.3195
H -3.0081 1.9028 -0.2990

Vibrational wavenumbers, cm⁻¹: 34, 57, 76, 80, 113, 143, 169, 182, 246, 263, 331, 360, 409, 418, 493, 578, 654, 727, 756, 787, 823, 860, 886, 960, 966, 994, 1021, 1086, 1110, 1138, 1139, 1184, 1215, 1226, 1283, 1295, 1317, 1319, 1385, 1402, 1427, 1435, 1445, 1485, 1490, 1504, 1507, 1512, 1517, 1691, 1774, 3024, 3036, 3052, 3093, 3097, 3106, 3112, 3152, 3156, 3169, 3233, 3787
Zero-point energy: 120.5 kcal/mol
Entropy at 298.15 K (vibrations below 60 cm^-1 counted as 60): 462.1 J/(mol K)
Rotational constants (GHz): 1.341, 0.958, 0.627

CP(C)C=C=CCC#N, C7H10NP

19
CP(C)C=C=CCC#N
H -2.4426 1.6394 0.3251
C -1.3913 1.4820 0.5330
H 2.8564 -0.3614 -2.1954
P 0.4817 -0.8373 -1.9934
H 0.1157 -1.4386 0.3621
H 2.4561 -0.8043 -0.5217
C -0.9465 1.5820 1.9727
C -0.5627 1.2119 -0.4431
H -1.3522 -1.6304 -0.6137
H 2.5666 -2.0501 -1.7855
C 0.2451 0.8766 -1.4139
H 0.1344 1.4754 2.0409
C 2.2612 -1.0265 -1.5709
H -0.0575 -2.8202 -0.7428
H -1.2138 2.5522 2.3927
C -0.2717 -1.7609 -0.6050
H 0.7649 1.6522 -1.9677
C -1.5714 0.5431 2.7971
N -2.0725 -0.2850 3.4294

Vibrational wavenumbers, cm⁻¹: 24, 38, 87, 126, 179, 198, 209, 222, 257, 281, 328, 358, 455, 537, 562, 675, 705, 722, 740, 827, 872, 888, 910, 919, 939, 966, 1034, 1128, 1222, 1248, 1315, 1317, 1331, 1423, 1462, 1464, 1472, 1475, 1477, 2009, 2296, 3028, 3032, 3061, 3116, 3120, 3120, 3126, 3135, 3139, 3162
Zero-point energy: 94.0 kcal/mol
Entropy at 298.15 K (vibrations below 60 cm^-1 counted as 60): 439.7 J/(mol K)
Rotational constants (GHz): 2.509, 0.649, 0.580

COC(=O)c1csc(CO)n1, C6H7NO3S

18
COC(=O)c1csc(CO)n1
N 0.5565 0.1971 0.5258
C 2.2450 0.7061 2.2181
H 3.1732 0.1392 2.3225
H -2.8852 0.7168 -2.5495
S 0.7130 -1.6998 2.2351
C 1.1917 -0.1657 1.5967
H -1.5449 1.6631 -3.2580
C -0.4235 -1.8531 0.9701
O -1.0057 0.5233 -1.6893
H 1.8361 1.8177 0.7096
H -1.6741 -0.0941 -3.5559
C -1.2388 -0.6082 -1.0246
O -2.0650 -1.4293 -1.3407
H 1.9203 0.9975 3.2211
H -1.0680 -2.7083 0.8632
C -1.8383 0.7074 -2.8408
C -0.3652 -0.7569 0.1621
O 2.4730 1.8470 1.4346

Vibrational wavenumbers, cm⁻¹: 27, 51, 104, 105, 157, 197, 218, 246, 325, 353, 355, 392, 489, 513, 588, 630, 770, 785, 812, 828, 872, 942, 1029, 1033, 1085, 1122, 1171, 1186, 1220, 1267, 1286, 1330, 1373, 1473, 1477, 1497, 1507, 1515, 1545, 1557, 1777, 3021, 3053, 3066, 3149, 3184, 3267, 3737
Zero-point energy: 82.5 kcal/mol
Entropy at 298.15 K (vibrations below 60 cm^-1 counted as 60): 439.1 J/(mol K)
Rotational constants (GHz): 1.612, 0.621, 0.451

C/C(=C\[Si](C)(C)C)C(C)(C)C, C10H22Si

33
C/C(=C\[Si](C)(C)C)C(C)(C)C
C -0.2312 -1.3976 1.6181
C -1.0755 0.7653 -3.3334
H 1.3856 -2.6615 0.9038
C 0.1174 -0.2434 0.6802
H 1.8238 -1.6942 2.3161
H 1.4504 1.4428 0.4764
H -0.8210 -0.2166 -3.7356
H -1.5397 2.9090 -0.9495
H -2.1339 0.7516 -3.0683
H 2.4580 1.4215 -1.5688
H -1.0328 -0.9266 -0.9059
H 0.0608 -0.2593 3.4620
C 1.0186 -2.2585 1.8479
C 1.7788 1.1729 -2.3843
H 0.5026 1.4443 1.9580
H -1.5906 -0.2134 2.8346
H -0.9409 1.4973 -4.1310
H 1.8705 0.3598 1.7957
H 0.7751 -3.0944 2.5056
H -0.3322 3.6259 -2.0169
H -1.5547 -3.0836 1.7765
Si -0.0158 1.1774 -1.8493
H 2.0619 0.1896 -2.7623
H -1.0119 -2.7812 0.1291
H -0.9800 -1.6690 3.6279
C -1.3256 -2.2991 1.0547
H -2.2403 -1.7395 0.8587
C 1.0372 0.8052 1.2533
C -0.3557 -0.1437 -0.5753
C -0.7112 -0.8454 2.9655
H 0.0988 3.1846 -0.3659
C -0.4866 2.8813 -1.2337
H 1.9402 1.8984 -3.1838

Vibrational wavenumbers, cm⁻¹: 36, 55, 80, 105, 135, 151, 166, 178, 181, 187, 198, 214, 245, 257, 275, 297, 311, 333, 345, 379, 388, 457, 500, 560, 626, 677, 692, 699, 710, 745, 766, 791, 845, 861, 864, 872, 895, 944, 954, 959, 994, 1037, 1061, 1064, 1129, 1242, 1251, 1277, 1287, 1287, 1295, 1343, 1396, 1401, 1415, 1427, 1457, 1460, 1461, 1469, 1470, 1478, 1482, 1489, 1493, 1497, 1501, 1514, 1514, 1528, 1650, 3025, 3027, 3027, 3029, 3030, 3034, 3041, 3100, 3103, 3104, 3106, 3107, 3108, 3109, 3110, 3113, 3114, 3116, 3117, 3120, 3128, 3143
Zero-point energy: 184.7 kcal/mol
Entropy at 298.15 K (vibrations below 60 cm^-1 counted as 60): 528.7 J/(mol K)
Rotational constants (GHz): 1.540, 0.489, 0.463

NC(=O)[C@H]1[C@H](N)[C@](/C=N\O)(/C=N/O)CCC[C@H]1O, C10H18N4O4

36
NC(=O)[C@H]1[C@H](N)[C@](/C=N\O)(/C=N/O)CCC[C@H]1O
N -0.2878 -2.4218 -1.5619
C -1.0166 -1.3351 0.9807
C -1.6262 1.4772 0.1023
N 2.4406 -2.4104 0.6610
H -1.7636 0.1308 -1.5501
H 1.8571 4.2182 0.6790
N 1.5605 3.3803 0.2086
O -2.0072 1.4562 1.4674
O -0.2088 -2.5472 -2.9575
H -2.5505 -1.8153 -0.4447
C 0.3124 2.9556 0.4997
H 0.0981 1.6142 -1.1465
C 0.3285 -1.0167 0.2869
H -1.0093 -0.8101 1.9371
C 0.7845 0.4614 0.5293
H -1.7458 2.3253 1.7989
N 2.1643 0.6824 0.0671
H -3.0935 -0.9193 0.9614
O 2.7665 -2.1417 -0.6779
H 3.5407 -2.6940 -0.8107
O -0.4740 3.6457 1.1384
C -2.2962 -0.9928 0.2228
H 0.7857 0.5911 1.6144
C -0.1017 1.5811 -0.0690
H 2.2338 2.6574 -0.0120
H -3.2995 0.5588 -0.8365
H -1.0334 -2.4044 1.1971
C -2.2699 0.2920 -0.5953
H 2.8057 0.1598 0.6499
H 1.1251 -2.0624 2.0752
C 1.3464 -1.8692 1.0304
C 0.2925 -1.3571 -1.1815
H -0.6781 -3.3684 -3.1199
H 2.2819 0.2966 -0.8621
H 0.7547 -0.7055 -1.9203
H -2.0169 2.3874 -0.3619

Vibrational wavenumbers, cm⁻¹: 36, 56, 86, 91, 105, 131, 157, 174, 188, 209, 221, 254, 260, 271, 284, 290, 310, 351, 372, 389, 399, 408, 420, 423, 483, 513, 546, 564, 590, 628, 645, 660, 694, 718, 750, 762, 770, 851, 873, 885, 902, 914, 922, 945, 951, 967, 985, 1010, 1032, 1050, 1071, 1107, 1132, 1139, 1164, 1174, 1191, 1207, 1235, 1264, 1271, 1297, 1301, 1323, 1333, 1349, 1365, 1375, 1386, 1391, 1401, 1409, 1414, 1421, 1446, 1450, 1484, 1495, 1505, 1616, 1660, 1694, 1700, 1730, 3013, 3020, 3041, 3043, 3050, 3061, 3081, 3090, 3108, 3110, 3152, 3471, 3502, 3575, 3665, 3729, 3835, 3843
Zero-point energy: 189.3 kcal/mol
Entropy at 298.15 K (vibrations below 60 cm^-1 counted as 60): 558.2 J/(mol K)
Rotational constants (GHz): 0.595, 0.343, 0.273